## Enthalpies of isomers, calculated (isolated molecules, 298.15 K)

### C10H15F (±0.009 eV)

isomer,ΔH relative to the lowest isomer listed (eV)
C=C(C)[C@H]1C=CCC[C@@H]1CF,0.000
C=C(C)[C@H]1C=CCC[C@H]1CF,0.063

### C14H25N3O2 (±0.04 eV)

isomer,ΔH relative to the lowest isomer listed (eV)
C=C[C@H]1NC[C@H]2[C@@H](CCN[C@H]2OCC)[C@H]1/C(C)=N/O,0.000
C#CN1CC[C@H]2C[C@H](CCOCN)[C@@H](N)[C@]21CCO,0.102
CN(C)CC(=O)[C@]12C[C@H](C[C@H]3CCCN3)[C@H]1CNO2,0.829

### C7H9FO2 (±0.02 eV)

isomer,ΔH relative to the lowest isomer listed (eV)
C=CO[C@H](C=O)/C=C/CF,0.000
O=C[C@H](/C=C/CF)[C@@H]1CO1,0.272
C=CO[C@H](/C=C\F)[C@@H]1CO1,0.909

### C15H17N5 (±0.013 eV)

isomer,ΔH relative to the lowest isomer listed (eV)
Cc1ccc(/N=C/c2cncnc2)c(N(C)[C@H]2CN2)c1,0.000
Cc1ccc(/N=C\c2cncnc2)c(N(C)[C@H]2CN2)c1,0.087

### C12H14N2O2 (±0.011 eV)

isomer,ΔH relative to the lowest isomer listed (eV)
O=[N+]([O-])c1ccc([C@H]2C[N@]2C2CCC2)cc1,0.000
O=[N+]([O-])c1ccc([C@H]2C[N@@]2C2CCC2)cc1,0.159

### C5H12ClN2OP (±0.02 eV)

isomer,ΔH relative to the lowest isomer listed (eV)
CP(C)[C@H](N)C(=O)NCCl,0.000
CP(C)CNC(=O)[C@H](N)Cl,0.018

### C10H18O (±0.009 eV)

isomer,ΔH relative to the lowest isomer listed (eV)
CO[C@H]1CCCC[C@H]1C1CC1,0.000
CO[C@H]1CCCC[C@@H]1C1CC1,0.024

### C13H17NO (±0.011 eV)

isomer,ΔH relative to the lowest isomer listed (eV)
Nc1ccc(/C(=C\CCO)C2CC2)cc1,0.000
Nc1ccc(/C(=C/CCO)C2CC2)cc1,0.012